Heats of reaction, calculated (gas phase, 298.15 K, from a machine-learned potential, ±0.6 kcal/mol):

reaction	reaction enthalpy (kcal/mol)	Gibbs energy of reaction (kcal/mol)	log10 K
ClCOc1coc(Br)n1 + hydrogen chloride, Cl -> COc1coc(Br)n1 + chlorine, ClCl	29.9	29.0	-21.2